**Electron affinities of radicals, computed (gas phase, 298.15 K, ±2 kJ/mol)**

| radical | anion | electron affinity (kJ/mol) |
| --- | --- | --- |
| C=C[C](NC=Cc1ccc(OC)cc1)C(N)=O | C=C[C-](NC=Cc1ccc(OC)cc1)C(N)=O | 158 |
| C=CC([N]C=Cc1ccc(OC)cc1)C(N)=O | C=CC([N-]C=Cc1ccc(OC)cc1)C(N)=O | 186 |
| C=CC(NC=Cc1ccc(OC)cc1)C([NH])=O | C=CC(NC=Cc1ccc(OC)cc1)C([NH-])=O | 331 |
| [CH2]C(=O)Nc1cccc2cc(C=O)[nH]c12 | [CH2-]C(=O)Nc1cccc2cc(C=O)[nH]c12 | 244 |
| CC(=O)[N]c1cccc2cc(C=O)[nH]c12 | CC(=O)[N-]c1cccc2cc(C=O)[nH]c12 | 294 |
| CC(=O)Nc1cccc2c1[N]C(C=O)=C2 | CC(=O)Nc1cccc2cc(C=O)[n-]c12 | 307 |
| COC([S])(Cc1ccc(F)cc1)OC | COC([S-])(Cc1ccc(F)cc1)OC | 266 |
| CSC([NH])=Cc1nnn(C(F)(F)F)n1 | CSC([NH-])=Cc1nnn(C(F)(F)F)n1 | 257 |
| [CH2]S(=O)(=O)CS(=O)(=O)NCO | [CH2-]S(=O)(=O)CS(=O)(=O)NCO | 294 |
| CS(=O)(=O)[CH]S(=O)(=O)NCO | CS(=O)(=O)[CH-]S(=O)(=O)NCO | 349 |
| CS(=O)(=O)CS(=O)(=O)[N]CO | CS(=O)(=O)CS(=O)(=O)[N-]CO | 392 |
| CS(=O)(=O)CS(=O)(=O)NC[O] | CS(=O)(=O)CS(=O)(=O)NC[O-] | 326 |
| CC(=O)[CH]CC(N)(O)OC(C)=O | CC(=O)[CH-]CC(N)(O)OC(C)=O | 238 |
| [CH2]C(=O)OC(N)(O)CCC(C)=O | [CH2-]C(=O)OC(N)(O)CCC(C)=O | 232 |
| N#C[C]1CCC(CN)CC1 | N#C[C-]1CCC(CN)CC1 | 132 |
| N#CC1CCC(C[NH])CC1 | N#CC1CCC(C[NH-])CC1 | 106 |
| [O]c1nncn1CCO | [O-]c1nncn1CCO | 289 |
| CCc1cccc([N]C(=O)Cc2ccccc2)c1 | CCc1cccc([N-]C(=O)Cc2ccccc2)c1 | 261 |
| CCc1cccc(NC(=O)[CH]c2ccccc2)c1 | CCc1cccc(NC(=O)[CH-]c2ccccc2)c1 | 204 |
| [CH2]C(=O)c1cccnc1C | [CH2-]C(=O)c1cccnc1C | 218 |